# Reaction energies (computed, isolated molecules, 298.15 K, ±3 kJ/mol)

| reaction | reaction enthalpy (kJ/mol) | ΔG (kJ/mol) |
| --- | --- | --- |
| O=C(O)c1oc(Cl)cc1[N+](=O)[O-] + water, O -> O=C(O)c1ccc(Cl)o1 + nitric acid, O[N+](=O)[O-] | 87.0 | 79.0 |
| O=C(O)c1cc([N+](=O)[O-])c(N[N+](=O)[O-])o1 + water, O -> O=C(O)c1ccc(N[N+](=O)[O-])o1 + nitric acid, O[N+](=O)[O-] | 103.7 | 97.7 |
| O=C(OO)c1ccc(Cl)o1 + hydrogen chloride, Cl -> 2-peroxycarboxyfuran, O=C(OO)c1ccco1 + chlorine, ClCl | 107.9 | 106.1 |
| ON=Cc1ccc(-c2ccc(C(F)(F)F)cc2)o1 + water, O -> O=Cc1ccc(-c2ccc(C(F)(F)F)cc2)o1 + hydroxylamine, NO | 58.6 | 51.1 |
| N#CC(O)c1ccc(-c2ccc(Cl)cc2)o1 -> O=Cc1ccc(-c2ccc(Cl)cc2)o1 + hydrogen cyanide, C#N | 37.0 | -8.8 |
| 2-formylfuran, O=Cc1ccco1 + carbon dioxide, O=C=O -> O=Cc1ccc(C(=O)O)o1 | 27.0 | 71.0 |
| CN=Cc1ccc(C2CC2)o1 + water, O -> O=Cc1ccc(C2CC2)o1 + methylamine, CN | 13.6 | 8.0 |
| formaldehyde, C=O + Cc1ccc(CCl)o1 -> O=Cc1ccc(CCl)o1 + methane, C | -39.2 | -32.8 |